**Bond lengths and angles of CC(=O)Oc1c[nH]c2cc(C(N)=O)ccc12 (computed, isolated molecules, atoms numbered as in the SMILES, hydrogens last)**

| bond | length (Å) |
| --- | --- |
| C1-C2 | 1.498 |
| C2=O3 | 1.201 |
| C2-O4 | 1.354 |
| O4-C5 | 1.377 |
| C5:C6 | 1.370 |
| C6:N7 | 1.380 |
| N7:C8 | 1.370 |
| C8:C9 | 1.391 |
| C9:C10 | 1.386 |
| C10-C11 | 1.494 |
| C11-N12 | 1.367 |
| C11=O13 | 1.218 |
| C10:C14 | 1.412 |
| C14:C15 | 1.381 |
| C15:C16 | 1.400 |
| C16:C5 | 1.426 |
| C16:C8 | 1.411 |
| C1-H17 | 1.087 |
| C1-H18 | 1.084 |
| C1-H19 | 1.089 |
| C6-H20 | 1.071 |
| N7-H21 | 1.001 |
| C9-H22 | 1.081 |
| N12-H23 | 1.004 |
| N12-H24 | 1.002 |
| C14-H25 | 1.081 |
| C15-H26 | 1.080 |

| angle | value (degrees) |
| --- | --- |
| C1-C2-O3 | 125.9 |
| C1-C2-O4 | 110.1 |
| O3-C2-O4 | 124.0 |
| C2-O4-C5 | 120.3 |
| O4-C5-C6 | 131.7 |
| O4-C5-C16 | 119.8 |
| C6-C5-C16 | 108.4 |
| C5-C6-N7 | 107.8 |
| C6-N7-C8 | 110.0 |
| N7-C8-C9 | 130.4 |
| N7-C8-C16 | 107.6 |
| C9-C8-C16 | 122.0 |
| C8-C9-C10 | 117.7 |
| C9-C10-C11 | 116.5 |